**Calculated bonds broken and formed (isolated molecules, 298.15 K, bond dissociation enthalpies in kJ/mol, ±2 kJ/mol)**

Cc1ccc2c(C(=O)O)c[nH]c2c1 + N → CN + O=C(O)c1c[nH]c2ccccc12
Broken: C-C in Cc1ccc2c(C(=O)O)c[nH]c2c1 433, N-H in N 449
Formed: C-N in CN 352, C-H in O=C(O)c1c[nH]c2ccccc12 473
ΔH = 882 - 825 = 57 kJ/mol

COCC(=O)C=C(O)c1ccccc1 + C → COC + CC(=O)C=C(O)c1ccccc1
Broken: O-C in COCC(=O)C=C(O)c1ccccc1 327, C-H in C 438
Formed: O-C in COC 349, C-H in CC(=O)C=C(O)c1ccccc1 401
ΔH = 765 - 750 = 15 kJ/mol

CSN1CCC(N)CC1 + F → NC1CCN(F)CC1 + CS
Broken: N-S in CSN1CCC(N)CC1 254, F-H in F 570
Formed: N-F in NC1CCN(F)CC1 303, S-H in CS 360
ΔH = 824 - 663 = 161 kJ/mol